Isomers (calculated, isolated molecules, 298.15 K)

C2H3F3N2O2 (±0.4 kcal/mol):

isomer,relative enthalpy (kcal/mol)
O=C(NO)NC(F)(F)F,14.4
NC(=O)NOC(F)(F)F,10.2
NN(C(=O)O)C(F)(F)F,0.0

C6H10N2O (±0.4 kcal/mol):

isomer,relative enthalpy (kcal/mol)
OCCNc1cc[nH]c1,30.2
C[C@H](C#N)CCC(N)=O,0.0
COC[N@]1C[C@H]1CC#N,60.3
CO[C@H](C)c1c[nH]cn1,24.5
Cc1[nH]ncc1CCO,25.8
CC/C=C/C=N/C(N)=O,15.0

C8H12O2 (±0.2 kcal/mol):

isomer,relative enthalpy (kcal/mol)
C=C(C)[C@H]1C(=O)OC[C@H]1C,1.8
C=C(C)[C@H]1C(=O)OC[C@@H]1C,0.0